Tautomeric equilibria, calculated (isolated molecules, 298.15 K, from a machine-learned potential, ±1.9 kJ/mol):

| tautomer A | tautomer B | ΔH (A to B) (kJ/mol) | ΔG (A to B) (kJ/mol) | B at equilibrium (%) |
| --- | --- | --- | --- | --- |
| O=C=C(CC(=O)O)C(=O)O | O=C=C(C=C(O)O)C(=O)O | 76.6 | 79.9 | <1 |